## Conformers, calculated (isolated molecules, atoms numbered as in the SMILES, hydrogens last, machine-learned potential, ±0.4 kJ/mol)

### NS(=O)(=O)[C@@H]1CC[C@H](CCO)CS1

| conformer | shape | ΔE (kJ/mol) |
| --- | --- | --- |
| 1 | H14-N1-S2-O3 -42°; N1-S2-C5-C6 -174°; C7-C8-C9-C10 70°; C8-C9-C10-O11 -76°; C9-C10-O11-H26 -174°; S2 on C5 axial; C9 on C8 equatorial | 0.0 |
| 2 | H14-N1-S2-O3 1°; N1-S2-C5-C6 -55°; C7-C8-C9-C10 65°; C8-C9-C10-O11 178°; C9-C10-O11-H26 -59°; S2 on C5 axial; C9 on C8 equatorial | 7.0 |
| 3 | H14-N1-S2-O3 115°; N1-S2-C5-C6 82°; C7-C8-C9-C10 66°; C8-C9-C10-O11 175°; C9-C10-O11-H26 177°; S2 on C5 axial; C9 on C8 equatorial | 9.3 |
| 4 | H14-N1-S2-O3 116°; N1-S2-C5-C6 82°; C7-C8-C9-C10 173°; C8-C9-C10-O11 -178°; C9-C10-O11-H26 61°; S2 on C5 axial; C9 on C8 equatorial | 9.5 |
| 5 | H14-N1-S2-O3 -9°; N1-S2-C5-C6 82°; C7-C8-C9-C10 172°; C8-C9-C10-O11 -173°; C9-C10-O11-H26 -64°; S2 on C5 axial; C9 on C8 equatorial | 10.3 |

### NS(=O)(=O)[C@@H]1CC[C@@H](CCOC(F)(F)F)[C@@H](Cl)COC1

| conformer | shape | ΔE (kJ/mol) |
| --- | --- | --- |
| 1 | H21-N1-S2-O3 0°; N1-S2-C5-C6 59°; C7-C8-C9-C10 178°; C8-C9-C10-O11 55°; C9-C10-O11-C12 -176° | 0.0 |
| 2 | H21-N1-S2-O3 1°; N1-S2-C5-C6 -64°; C7-C8-C9-C10 -72°; C8-C9-C10-O11 -63°; C9-C10-O11-C12 178° | 3.7 |
| 3 | H21-N1-S2-O3 -127°; N1-S2-C5-C6 59°; C7-C8-C9-C10 -76°; C8-C9-C10-O11 177°; C9-C10-O11-C12 -178° | 6.5 |
| 4 | H21-N1-S2-O3 -131°; N1-S2-C5-C6 -177°; C7-C8-C9-C10 -180°; C8-C9-C10-O11 172°; C9-C10-O11-C12 178° | 7.2 |
| 5 | H21-N1-S2-O3 -2°; N1-S2-C5-C6 -64°; C7-C8-C9-C10 -87°; C8-C9-C10-O11 60°; C9-C10-O11-C12 -171° | 7.2 |

### NS(=O)(=O)[C@@H]1CC[C@H](CCOC(F)(F)F)[C@@H](Cl)COC1

| conformer | shape | ΔE (kJ/mol) |
| --- | --- | --- |
| 1 | H21-N1-S2-O3 128°; N1-S2-C5-C6 -171°; C7-C8-C9-C10 74°; C8-C9-C10-O11 -176°; C9-C10-O11-C12 178° | 0.0 |
| 2 | H21-N1-S2-O3 126°; N1-S2-C5-C6 -170°; C7-C8-C9-C10 71°; C8-C9-C10-O11 61°; C9-C10-O11-C12 104° | 0.6 |
| 3 | H21-N1-S2-O3 3°; N1-S2-C5-C6 -62°; C7-C8-C9-C10 -60°; C8-C9-C10-O11 -71°; C9-C10-O11-C12 -102° | 4.4 |
| 4 | H21-N1-S2-O3 5°; N1-S2-C5-C6 65°; C7-C8-C9-C10 76°; C8-C9-C10-O11 179°; C9-C10-O11-C12 70° | 5.0 |
| 5 | H21-N1-S2-O3 7°; N1-S2-C5-C6 64°; C7-C8-C9-C10 -68°; C8-C9-C10-O11 177°; C9-C10-O11-C12 -68° | 6.0 |

### NS(=O)(=O)[C@@H]1CC[C@H](CCOC(F)(F)F)[C@H](Cl)COC1

| conformer | shape | ΔE (kJ/mol) |
| --- | --- | --- |
| 1 | H21-N1-S2-O3 132°; N1-S2-C5-C6 60°; C7-C8-C9-C10 -178°; C8-C9-C10-O11 -55°; C9-C10-O11-C12 172° | 0.0 |
| 2 | H21-N1-S2-O3 130°; N1-S2-C5-C6 61°; C7-C8-C9-C10 62°; C8-C9-C10-O11 57°; C9-C10-O11-C12 -174° | 1.5 |
| 3 | H21-N1-S2-O3 131°; N1-S2-C5-C6 60°; C7-C8-C9-C10 72°; C8-C9-C10-O11 177°; C9-C10-O11-C12 -177° | 6.7 |
| 4 | H21-N1-S2-O3 127°; N1-S2-C5-C6 -173°; C7-C8-C9-C10 74°; C8-C9-C10-O11 179°; C9-C10-O11-C12 -177° | 7.1 |
| 5 | H21-N1-S2-O3 4°; N1-S2-C5-C6 -175°; C7-C8-C9-C10 167°; C8-C9-C10-O11 79°; C9-C10-O11-C12 177° | 7.3 |

### NS(=O)(=O)[C@@H]1CC[C@@H](CO)C[C@H]1C(F)F

| conformer | shape | ΔE (kJ/mol) |
| --- | --- | --- |
| 1 | H16-N1-S2-O3 -6°; N1-S2-C5-C6 -55°; C7-C8-C9-O10 -59°; C8-C9-O10-H26 -70°; C11-C12-C13-F14 -56°; S2 on C5 equatorial; C9 on C8 equatorial; C13 on C12 equatorial | 0.0 |
| 2 | H16-N1-S2-O3 -1°; N1-S2-C5-C6 -56°; C7-C8-C9-O10 -175°; C8-C9-O10-H26 -177°; C11-C12-C13-F14 62°; S2 on C5 equatorial; C9 on C8 equatorial; C13 on C12 equatorial | 0.5 |
| 3 | H16-N1-S2-O3 -122°; N1-S2-C5-C6 66°; C7-C8-C9-O10 59°; C8-C9-O10-H26 77°; C11-C12-C13-F14 -56°; S2 on C5 equatorial; C9 on C8 equatorial; C13 on C12 equatorial | 3.6 |
| 4 | H16-N1-S2-O3 -145°; N1-S2-C5-C6 -159°; C7-C8-C9-O10 61°; C8-C9-O10-H26 77°; C11-C12-C13-F14 -56°; S2 on C5 equatorial; C9 on C8 equatorial; C13 on C12 equatorial | 5.6 |
| 5 | H16-N1-S2-O3 111°; N1-S2-C5-C6 -160°; C7-C8-C9-O10 -63°; C8-C9-O10-H26 73°; C11-C12-C13-F14 62°; S2 on C5 equatorial; C9 on C8 equatorial; C13 on C12 equatorial | 5.9 |

### NS(=O)(=O)[C@@H]1CC[C@H](CO)C[C@@H]1C(F)F

| conformer | shape | ΔE (kJ/mol) |
| --- | --- | --- |
| 1 | H16-N1-S2-O3 130°; N1-S2-C5-C6 -63°; C7-C8-C9-O10 61°; C8-C9-O10-H26 -180°; C11-C12-C13-F14 61°; S2 on C5 axial; C9 on C8 equatorial; C13 on C12 equatorial | 0.0 |
| 2 | H16-N1-S2-O3 -125°; N1-S2-C5-C6 -65°; C7-C8-C9-O10 174°; C8-C9-O10-H26 176°; C11-C12-C13-F14 62°; S2 on C5 axial; C9 on C8 equatorial; C13 on C12 equatorial | 0.5 |
| 3 | H16-N1-S2-O3 106°; N1-S2-C5-C6 -160°; C7-C8-C9-O10 62°; C8-C9-O10-H26 -177°; C11-C12-C13-F14 57°; S2 on C5 axial; C9 on C8 equatorial; C13 on C12 equatorial | 3.4 |
| 4 | H16-N1-S2-O3 15°; N1-S2-C5-C6 -165°; C7-C8-C9-O10 62°; C8-C9-O10-H26 -75°; C11-C12-C13-F14 69°; S2 on C5 axial; C9 on C8 equatorial; C13 on C12 equatorial | 4.4 |
| 5 | H16-N1-S2-O3 19°; N1-S2-C5-C6 -159°; C7-C8-C9-O10 175°; C8-C9-O10-H26 177°; C11-C12-C13-F14 -61°; S2 on C5 axial; C9 on C8 equatorial; C13 on C12 equatorial | 5.1 |